## Proton affinity by substituent, computed (isolated molecules, 298.15 K, machine-learned potential, ±0.03 eV)

substituent: molecule; product; proton affinity (eV)
cyano: CN(C)c1ccc2ccc(C#N)nc2c1; CN(C)c1ccc2ccc(C#N)[nH+]c2c1; 9.895
nitro: CN(C)c1ccc2ccc([N+](=O)[O-])nc2c1; CN(C)c1ccc2ccc([N+](=O)[O-])[nH+]c2c1; 9.905
trifluoromethyl: CN(C)c1ccc2ccc(C(F)(F)F)nc2c1; CN(C)c1ccc2ccc(C(F)(F)F)[nH+]c2c1; 10.010
carboxy: CN(C)c1ccc2ccc(C(=O)O)nc2c1; CN(C)c1ccc2ccc(C(=O)O)[nH+]c2c1; 10.107
bromo: CN(C)c1ccc2ccc(Br)nc2c1; CN(C)c1ccc2ccc(Br)[nH+]c2c1; 10.121
hydroxy: CN(C)c1ccc2ccc(O)nc2c1; CN(C)c1ccc2ccc(O)[nH+]c2c1; 10.159
H: CN(C)c1ccc2cccnc2c1; CN(C)c1ccc2ccc[nH+]c2c1; 10.384
acetoxy: CC(=O)Oc1ccc2ccc(N(C)C)cc2n1; CC(=O)Oc1ccc2ccc(N(C)C)cc2[nH+]1; 10.402
vinyl: C=Cc1ccc2ccc(N(C)C)cc2n1; C=Cc1ccc2ccc(N(C)C)cc2[nH+]1; 10.453
methyl: Cc1ccc2ccc(N(C)C)cc2n1; Cc1ccc2ccc(N(C)C)cc2[nH+]1; 10.492
methoxycarbonyl: COC(=O)c1ccc2ccc(N(C)C)cc2n1; COC(=O)c1ccc2ccc(N(C)C)cc2[nH+]1; 10.502
ethyl: CCc1ccc2ccc(N(C)C)cc2n1; CCc1ccc2ccc(N(C)C)cc2[nH+]1; 10.528